# Geometry (calculated, isolated molecules, Å, at the energy minimum)

14
C4H6BrFN2
N 0.692 -1.266 -0.595
C 0.933 1.058 -0.022
H 0.207 -2.136 -0.419
Br -2.315 1.546 0.067
C -0.241 -0.460 1.512
C -1.282 0.080 -0.660
H 0.521 1.906 0.515
N -0.444 -0.756 2.612
F 2.165 0.749 0.522
H -1.061 0.315 -1.696
H -1.914 -0.801 -0.606
C 0.029 -0.163 0.085
H 1.634 -1.366 -0.238
H 1.077 1.295 -1.076
SMILES: N#C[C@](N)(CF)CBr